# Vibrations (calculated, gas phase, harmonic)

## N#Cc1cc(O)[nH]n1, C4H3N3O

Vibrational wavenumbers, cm⁻¹: 138, 155, 235, 315, 398, 484, 529, 552, 568, 684, 697, 745, 769, 996, 1053, 1163, 1182, 1189, 1357, 1441, 1474, 1554, 1640, 2297, 3283, 3676, 3862
Zero-point energy: 46.4 kcal/mol
Entropy at 298.15 K (vibrations below 60 cm^-1 counted as 60): 339.7 J/(mol K)
Rotational constants (GHz): 7.463, 1.307, 1.113

## c1ncc2c(n1)CNCC2, C7H9N3

Vibrational wavenumbers, cm⁻¹: 100, 139, 269, 312, 351, 411, 446, 482, 522, 612, 643, 740, 761, 799, 855, 894, 929, 964, 982, 1007, 1017, 1113, 1141, 1173, 1193, 1204, 1212, 1254, 1281, 1291, 1332, 1367, 1380, 1395, 1435, 1471, 1480, 1489, 1498, 1501, 1607, 1628, 3024, 3033, 3040, 3071, 3102, 3109, 3154, 3191, 3519
Zero-point energy: 100.0 kcal/mol
Entropy at 298.15 K (vibrations below 60 cm^-1 counted as 60): 359.8 J/(mol K)
Rotational constants (GHz): 2.952, 1.179, 0.871

## CO[C@H](C=O)[C@H](NO)c1nnc(C#N)[nH]1, C7H9N5O3

Vibrational wavenumbers, cm⁻¹: 33, 55, 65, 78, 104, 113, 145, 159, 175, 204, 214, 224, 294, 312, 341, 362, 424, 466, 509, 545, 562, 617, 659, 677, 697, 726, 809, 893, 906, 995, 1025, 1040, 1053, 1073, 1102, 1109, 1155, 1189, 1189, 1199, 1232, 1284, 1313, 1340, 1360, 1391, 1404, 1423, 1460, 1483, 1491, 1501, 1505, 1519, 1570, 1786, 2299, 2954, 3017, 3046, 3080, 3094, 3155, 3494, 3615, 3836
Zero-point energy: 111.7 kcal/mol
Entropy at 298.15 K (vibrations below 60 cm^-1 counted as 60): 515.8 J/(mol K)
Rotational constants (GHz): 1.106, 0.359, 0.308